Reaction energies (calculated, gas phase, 298.15 K, from a machine-learned potential, ±0.03 eV):

reaction                                                                                                 type                                             reaction enthalpy (eV)
C=Cc1ccc(N)cn1 + Cl (hydrogen chloride) → Nc1ccc(CCCl)nc1                                                addition of hydrogen chloride to the C=C bond    -0.574
O=CCC=CB(O)O + O (water) → O=CCC(O)CB(O)O                                                                addition of water to the C=C bond                -0.693
O=C(O)C1CNCN1 → C1CNCN1 + O=C=O (carbon dioxide)                                                         loss of carbon dioxide                           -0.150
O=CCSCC(F)(F)F + C (methane) → CC=O (acetaldehyde) + CSCC(F)(F)F                                         exchange of groups with methane                  0.100
N#CCOC(=O)NCF + C (methane) → C#N (hydrogen cyanide) + CCOC(=O)NCF                                       exchange of groups with methane                  0.087
CS(=O)C#[N+][O-] + ClCl (chlorine) → O=S(C#[N+][O-])CCl + Cl (hydrogen chloride)                         chlorination of a saturated carbon               -0.990
CSc1nc(C#N)co1 + ClCl (chlorine) → CSc1nc(C#N)c(Cl)o1 + Cl (hydrogen chloride)                           chlorination of the aromatic ring                -1.057
NCc1cscc1Cl + ClCl (chlorine) → NC(Cl)c1cscc1Cl + Cl (hydrogen chloride)                                 chlorination of a saturated carbon               -1.405
C#Cc1cccc(F)n1 + [H][H] (hydrogen) → C=Cc1cccc(F)n1                                                      hydrogenation of the C#C bond to C=C             -1.946
O=[N+]([O-])c1nnc[nH]1 + O[N+](=O)[O-] (nitric acid) → O=[N+]([O-])c1nnc([N+](=O)[O-])[nH]1 + O (water)  nitration of the aromatic ring with nitric acid  -0.804
NC(=O)CC=O + [H][H] (hydrogen) → NC(=O)CCO                                                               hydrogenation of the C=O bond                    -0.850
NC(=O)c1c[nH]cn1 + O (water) → N (ammonia) + O=C(O)c1c[nH]cn1                                            hydrolysis of the C(=O)-N bond                   0.160